# Acidities (computed, isolated molecules, 298.15 K, ±2 kJ/mol)

## C#CON=CC1CCCCC1C(=O)Oc1cccnc1

{"ion_formed": "C#CON=CC1CCCC[C-]1C(=O)Oc1cccnc1", "atom": "C", "deprotonation_enthalpy_kj_per_mol": 1478.0}
{"ion_formed": "[C-]#CON=CC1CCCCC1C(=O)Oc1cccnc1", "atom": "C", "deprotonation_enthalpy_kj_per_mol": 1536.4}

## C#CON=Cn1ncc(C(C)(C)NC)c1S(N)(=O)=O

{"ion_formed": "C#CON=Cn1ncc(C(C)(C)NC)c1S([NH-])(=O)=O", "atom": "N", "deprotonation_enthalpy_kj_per_mol": 1352.0}
{"ion_formed": "[C-]#CON=Cn1ncc(C(C)(C)NC)c1S(N)(=O)=O", "atom": "C", "deprotonation_enthalpy_kj_per_mol": 1535.0}

## C#CONC1CCCC1

{"ion_formed": "C#CO[N-]C1CCCC1", "atom": "N", "deprotonation_enthalpy_kj_per_mol": 1534.1}
{"ion_formed": "[C-]#CONC1CCCC1", "atom": "C", "deprotonation_enthalpy_kj_per_mol": 1586.0}

## C#COc1c(C)c([N+](=O)[O-])c(O)c(C)c1C(O)C=C

{"ion_formed": "C#COc1c(C)c([N+](=O)[O-])c([O-])c(C)c1C(O)C=C", "atom": "O", "deprotonation_enthalpy_kj_per_mol": 1383.0}
{"ion_formed": "C#COc1c(C)c([N+](=O)[O-])c(O)c(C)c1C([O-])C=C", "atom": "O", "deprotonation_enthalpy_kj_per_mol": 1479.6}
{"ion_formed": "[C-]#COc1c(C)c([N+](=O)[O-])c(O)c(C)c1C(O)C=C", "atom": "C", "deprotonation_enthalpy_kj_per_mol": 1498.0}

## C#COc1nnc(Cl)[nH]1

{"ion_formed": "C#COc1nnc(Cl)[n-]1", "atom": "N", "deprotonation_enthalpy_kj_per_mol": 1326.0}
{"ion_formed": "[C-]#COc1nnc(Cl)[nH]1", "atom": "C", "deprotonation_enthalpy_kj_per_mol": 1474.2}

## C#COc1nnon1

{"ion_formed": "[C-]#COc1nnon1", "atom": "C", "deprotonation_enthalpy_kj_per_mol": 1513.7}